# Isomers of C17H23N3O (calculated, gas phase, 298.15 K, machine-learned potential, ±0.3 kcal/mol)

isomer: relative enthalpy (kcal/mol)
- CC(C)c1cc([C@H](C)/C=N/O)c2cncnc2c1C(C)C: 0.0
- CC(C)c1cc([C@H](C)/C=N\O)c2cncnc2c1C(C)C: 0.0